Computed effects of one substituent (gas phase, 298.15 K, ±2 kJ/mol)

Bond dissociation enthalpy:

{"substituent": "dihydroxyboryl", "molecule": "OB(O)c1ccc(Cl)cc1", "product": "OB(O)c1[c]cc(Cl)cc1 + [H]", "bond_dissociation_enthalpy_kj_per_mol": 462.3}
{"substituent": "carbamoyl", "molecule": "NC(=O)c1ccc(Cl)cc1", "product": "NC(=O)c1[c]cc(Cl)cc1 + [H]", "bond_dissociation_enthalpy_kj_per_mol": 464.5}
{"substituent": "methylthio", "molecule": "CSc1ccc(Cl)cc1", "product": "CSc1[c]cc(Cl)cc1 + [H]", "bond_dissociation_enthalpy_kj_per_mol": 466.4}
{"substituent": "acetyl", "molecule": "CC(=O)c1ccc(Cl)cc1", "product": "CC(=O)c1[c]cc(Cl)cc1 + [H]", "bond_dissociation_enthalpy_kj_per_mol": 468.7}
{"substituent": "isopropyl", "molecule": "CC(C)c1ccc(Cl)cc1", "product": "CC(C)c1[c]cc(Cl)cc1 + [H]", "bond_dissociation_enthalpy_kj_per_mol": 469.2}
{"substituent": "2-thienyl", "molecule": "Clc1ccc(-c2cccs2)cc1 (2-(4-chlorophenyl)thiophene)", "product": "Clc1c[c]c(-c2cccs2)cc1 + [H]", "bond_dissociation_enthalpy_kj_per_mol": 470.9}
{"substituent": "2-hydroxyethyl", "molecule": "OCCc1ccc(Cl)cc1", "product": "OCCc1[c]cc(Cl)cc1 + [H]", "bond_dissociation_enthalpy_kj_per_mol": 471.7}
{"substituent": "methoxy", "molecule": "COc1ccc(Cl)cc1", "product": "COc1[c]cc(Cl)cc1 + [H]", "bond_dissociation_enthalpy_kj_per_mol": 472.0}
{"substituent": "benzyl", "molecule": "Clc1ccc(Cc2ccccc2)cc1", "product": "Clc1c[c]c(Cc2ccccc2)cc1 + [H]", "bond_dissociation_enthalpy_kj_per_mol": 472.0}
{"substituent": "methoxymethyl", "molecule": "COCc1ccc(Cl)cc1", "product": "COCc1[c]cc(Cl)cc1 + [H]", "bond_dissociation_enthalpy_kj_per_mol": 472.1}
{"substituent": "H", "molecule": "Clc1ccccc1 (chlorobenzene)", "product": "Clc1c[c]ccc1 + [H]", "bond_dissociation_enthalpy_kj_per_mol": 472.2}
{"substituent": "hydroxy", "molecule": "Oc1ccc(Cl)cc1", "product": "Oc1[c]cc(Cl)cc1 + [H]", "bond_dissociation_enthalpy_kj_per_mol": 474.9}
{"substituent": "methoxycarbonyl", "molecule": "COC(=O)c1ccc(Cl)cc1", "product": "COC(=O)c1[c]cc(Cl)cc1 + [H]", "bond_dissociation_enthalpy_kj_per_mol": 476.7}
{"substituent": "bromo", "molecule": "Clc1ccc(Br)cc1", "product": "Clc1c[c]c(Br)cc1 + [H]", "bond_dissociation_enthalpy_kj_per_mol": 478.0}
{"substituent": "methylsulfonyl", "molecule": "CS(=O)(=O)c1ccc(Cl)cc1", "product": "CS(=O)(=O)c1[c]cc(Cl)cc1 + [H]", "bond_dissociation_enthalpy_kj_per_mol": 479.8}

{"substituent": "trimethylsilyl", "molecule": "C[Si](C)(C)c1ccc(-c2ccccc2)[nH]1", "product": "C[Si](C)(C)c1[c]cc(-c2ccccc2)[nH]1 + [H]", "bond_dissociation_enthalpy_kj_per_mol": 495.7}
{"substituent": "cyclobutyl", "molecule": "c1ccc(-c2ccc(C3CCC3)[nH]2)cc1", "product": "[c]1cc(-c2ccccc2)[nH]c1C1CCC1 + [H]", "bond_dissociation_enthalpy_kj_per_mol": 499.0}
{"substituent": "aminomethyl", "molecule": "NCc1ccc(-c2ccccc2)[nH]1", "product": "NCc1[c]cc(-c2ccccc2)[nH]1 + [H]", "bond_dissociation_enthalpy_kj_per_mol": 499.1}
{"substituent": "allyl", "molecule": "C=CCc1ccc(-c2ccccc2)[nH]1", "product": "C=CCc1[c]cc(-c2ccccc2)[nH]1 + [H]", "bond_dissociation_enthalpy_kj_per_mol": 499.3}
{"substituent": "hydroxymethyl", "molecule": "OCc1ccc(-c2ccccc2)[nH]1", "product": "OCc1[c]cc(-c2ccccc2)[nH]1 + [H]", "bond_dissociation_enthalpy_kj_per_mol": 499.4}
{"substituent": "H", "molecule": "c1ccc(-c2ccc[nH]2)cc1", "product": "[c]1c[nH]c(-c2ccccc2)c1 + [H]", "bond_dissociation_enthalpy_kj_per_mol": 499.5}
{"substituent": "amino", "molecule": "Nc1ccc(-c2ccccc2)[nH]1", "product": "Nc1[c]cc(-c2ccccc2)[nH]1 + [H]", "bond_dissociation_enthalpy_kj_per_mol": 500.2}
{"substituent": "methylthio", "molecule": "CSc1ccc(-c2ccccc2)[nH]1", "product": "CSc1[c]cc(-c2ccccc2)[nH]1 + [H]", "bond_dissociation_enthalpy_kj_per_mol": 501.0}
{"substituent": "mercapto", "molecule": "Sc1ccc(-c2ccccc2)[nH]1", "product": "Sc1[c]cc(-c2ccccc2)[nH]1 + [H]", "bond_dissociation_enthalpy_kj_per_mol": 501.7}
{"substituent": "methoxycarbonyl", "molecule": "COC(=O)c1ccc(-c2ccccc2)[nH]1", "product": "COC(=O)c1[c]cc(-c2ccccc2)[nH]1 + [H]", "bond_dissociation_enthalpy_kj_per_mol": 502.7}
{"substituent": "methylsulfonyl", "molecule": "CS(=O)(=O)c1ccc(-c2ccccc2)[nH]1", "product": "CS(=O)(=O)c1[c]cc(-c2ccccc2)[nH]1 + [H]", "bond_dissociation_enthalpy_kj_per_mol": 504.4}

Deprotonation enthalpy:

{"substituent": "carboxy", "molecule": "NC(C(=O)O)C(=O)NC[N+](=O)[O-]", "product": "NC(C(=O)O)C(=O)N[CH-][N+](=O)[O-]", "deprotonation_enthalpy_kj_per_mol": 1407.6}
{"substituent": "nitro", "molecule": "NC(C(=O)NC[N+](=O)[O-])[N+](=O)[O-]", "product": "NC(C(=O)N[CH-][N+](=O)[O-])[N+](=O)[O-]", "deprotonation_enthalpy_kj_per_mol": 1413.6}
{"substituent": "cyano", "molecule": "N#CC(N)C(=O)NC[N+](=O)[O-]", "product": "N#CC(N)C(=O)N[CH-][N+](=O)[O-]", "deprotonation_enthalpy_kj_per_mol": 1413.7}
{"substituent": "chloro", "molecule": "NC(Cl)C(=O)NC[N+](=O)[O-]", "product": "NC(Cl)C(=O)N[CH-][N+](=O)[O-]", "deprotonation_enthalpy_kj_per_mol": 1417.8}
{"substituent": "methylsulfonyl", "molecule": "CS(=O)(=O)C(N)C(=O)NC[N+](=O)[O-]", "product": "CS(=O)(=O)C(N)C(=O)N[CH-][N+](=O)[O-]", "deprotonation_enthalpy_kj_per_mol": 1421.4}
{"substituent": "trifluoromethyl", "molecule": "NC(C(=O)NC[N+](=O)[O-])C(F)(F)F", "product": "NC(C(=O)N[CH-][N+](=O)[O-])C(F)(F)F", "deprotonation_enthalpy_kj_per_mol": 1421.5}
{"substituent": "ethynyl", "molecule": "C#CC(N)C(=O)NC[N+](=O)[O-]", "product": "C#CC(N)C(=O)N[CH-][N+](=O)[O-]", "deprotonation_enthalpy_kj_per_mol": 1431.7}
{"substituent": "hydroxy", "molecule": "NC(O)C(=O)NC[N+](=O)[O-]", "product": "NC(O)C(=O)N[CH-][N+](=O)[O-]", "deprotonation_enthalpy_kj_per_mol": 1432.0}
{"substituent": "fluoro", "molecule": "NC(F)C(=O)NC[N+](=O)[O-]", "product": "NC(F)C(=O)N[CH-][N+](=O)[O-]", "deprotonation_enthalpy_kj_per_mol": 1432.6}
{"substituent": "acetoxy", "molecule": "CC(=O)OC(N)C(=O)NC[N+](=O)[O-]", "product": "CC(=O)OC(N)C(=O)N[CH-][N+](=O)[O-]", "deprotonation_enthalpy_kj_per_mol": 1435.4}
{"substituent": "carbamoyl", "molecule": "NC(=O)C(N)C(=O)NC[N+](=O)[O-]", "product": "NC(=O)C(N)C(=O)N[CH-][N+](=O)[O-]", "deprotonation_enthalpy_kj_per_mol": 1436.4}
{"substituent": "formyl", "molecule": "NC(C=O)C(=O)NC[N+](=O)[O-]", "product": "NC(C=O)C(=O)N[CH-][N+](=O)[O-]", "deprotonation_enthalpy_kj_per_mol": 1436.7}
{"substituent": "vinyl", "molecule": "C=CC(N)C(=O)NC[N+](=O)[O-]", "product": "C=CC(N)C(=O)N[CH-][N+](=O)[O-]", "deprotonation_enthalpy_kj_per_mol": 1441.3}
{"substituent": "phenyl", "molecule": "NC(C(=O)NC[N+](=O)[O-])c1ccccc1", "product": "NC(C(=O)N[CH-][N+](=O)[O-])c1ccccc1", "deprotonation_enthalpy_kj_per_mol": 1442.1}
{"substituent": "methoxycarbonyl", "molecule": "COC(=O)C(N)C(=O)NC[N+](=O)[O-]", "product": "COC(=O)C(N)C(=O)N[CH-][N+](=O)[O-]", "deprotonation_enthalpy_kj_per_mol": 1442.3}
{"substituent": "methyl", "molecule": "CC(N)C(=O)NC[N+](=O)[O-]", "product": "CC(N)C(=O)N[CH-][N+](=O)[O-]", "deprotonation_enthalpy_kj_per_mol": 1444.1}
{"substituent": "cyclobutyl", "molecule": "NC(C(=O)NC[N+](=O)[O-])C1CCC1", "product": "NC(C(=O)N[CH-][N+](=O)[O-])C1CCC1", "deprotonation_enthalpy_kj_per_mol": 1445.1}
{"substituent": "acetyl", "molecule": "CC(=O)C(N)C(=O)NC[N+](=O)[O-]", "product": "CC(=O)C(N)C(=O)N[CH-][N+](=O)[O-]", "deprotonation_enthalpy_kj_per_mol": 1446.1}
{"substituent": "aminomethyl", "molecule": "NCC(N)C(=O)NC[N+](=O)[O-]", "product": "NCC(N)C(=O)N[CH-][N+](=O)[O-]", "deprotonation_enthalpy_kj_per_mol": 1447.4}
{"substituent": "dimethylamino", "molecule": "CN(C)C(N)C(=O)NC[N+](=O)[O-]", "product": "CN(C)C(N)C(=O)N[CH-][N+](=O)[O-]", "deprotonation_enthalpy_kj_per_mol": 1448.9}